Bond dissociation enthalpies, calculated (gas phase, 298.15 K, ±0.5 kcal/mol):

**O=CCC(Br)CCCl**

bond,radicals formed,bond dissociation enthalpy (kcal/mol)
C-H,O=CCC(Br)[CH]CCl + hydrogen atom ([H]),97.9
C-H,O=CC[C](Br)CCCl + hydrogen atom ([H]),97.8
C-H,O=CCC(Br)C[CH]Cl + hydrogen atom ([H]),97.6
C-H,O=C[CH]C(Br)CCCl + hydrogen atom ([H]),91.1
C-H,O=[C]CC(Br)CCCl + hydrogen atom ([H]),89.3
C-C,O=CC[CH]Br + [CH2]CCl,89.2
C-C,[CH2]C(Br)CC=O + [CH2]Cl,88.1
C-Cl,[CH2]CC(Br)CC=O + chlorine atom ([Cl]),84.9
C-C,[CH2]C=O + ClCC[CH]Br,81.7
C-C,formyl radical ([CH]=O) + [CH2]C(Br)CCCl,80.4
C-Br,O=CC[CH]CCCl + bromine atom ([Br]),70.6

**NC(=O)C1CCC(S)C1**

bond,radicals formed,bond dissociation enthalpy (kcal/mol)
N-H,[NH]C(=O)C1CCC(S)C1 + hydrogen atom ([H]),112.8
C-N,amino radical ([NH2]) + O=[C]C1CCC(S)C1,99.5
C-H,NC(=O)C1[CH]CC(S)C1 + hydrogen atom ([H]),97.5
C-H,NC(=O)C1C[CH]C(S)C1 + hydrogen atom ([H]),96.4
C-H,NC(=O)C1[CH]C(S)CC1 + hydrogen atom ([H]),95.5
C-H,NC(=O)C1CC[C](S)C1 + hydrogen atom ([H]),92.3
C-H,NC(=O)[C]1CCC(S)C1 + hydrogen atom ([H]),90.6
S-H,NC(=O)C1CCC([S])C1 + hydrogen atom ([H]),87.8
C-C,N[C]=O + SC1C[CH]CC1,84.8
C-S,NC(=O)C1C[CH]CC1 + sulfanyl radical ([SH]),73.3

**COC(NC(=O)c1ccccc1)c1ccccc1**

bond,radicals formed,bond dissociation enthalpy (kcal/mol)
C-H,COC(NC(=O)c1cc[c]cc1)c1ccccc1 + hydrogen atom ([H]),112.9
C-H,COC(NC(=O)c1ccccc1)c1[c]cccc1 + hydrogen atom ([H]),112.9
C-H,COC(NC(=O)c1ccccc1)c1cc[c]cc1 + hydrogen atom ([H]),112.9
C-H,COC(NC(=O)c1c[c]ccc1)c1ccccc1 + hydrogen atom ([H]),112.8
C-H,COC(NC(=O)c1ccccc1)c1c[c]ccc1 + hydrogen atom ([H]),112.5
C-H,COC(NC(=O)c1[c]cccc1)c1ccccc1 + hydrogen atom ([H]),110.8
N-H,COC([N]C(=O)c1ccccc1)c1ccccc1 + hydrogen atom ([H]),108.0
C-C,COC(N[C]=O)c1ccccc1 + phenyl radical ([c]1ccccc1),101.1
C-C,CO[CH]NC(=O)c1ccccc1 + phenyl radical ([c]1ccccc1),98.7
C-N,COC([NH])c1ccccc1 + O=[C]c1ccccc1,97.6
C-H,[CH2]OC(NC(=O)c1ccccc1)c1ccccc1 + hydrogen atom ([H]),97.3
C-H,CO[C](NC(=O)c1ccccc1)c1ccccc1 + hydrogen atom ([H]),87.7
C-O,methyl radical ([CH3]) + [O]C(NC(=O)c1ccccc1)c1ccccc1,86.3
C-N,CO[CH]c1ccccc1 + [NH]C(=O)c1ccccc1,83.6
C-O,methoxy radical (C[O]) + O=C(N[CH]c1ccccc1)c1ccccc1,72.9